# Conformers (computed, isolated molecules, atoms numbered as in the SMILES, hydrogens last, from a machine-learned potential, ±0.1 kcal/mol)

## C[Si](C)(C)[C@@H]1CC[C@@H](Br)[C@@H]2CCCCC[C@@H]21

conformer: shape, ΔE (kcal/mol)
- 1: C1-Si2-C5-C6 162°; Si2 on C5 equatorial; Br9 on C8 equatorial; C11 on C10 equatorial; C15 on C16 axial, 0.00
- 2: C1-Si2-C5-C6 164°; Si2 on C5 equatorial; Br9 on C8 equatorial; C11 on C10 equatorial; C15 on C16 axial, 1.99
- 3: C1-Si2-C5-C6 44°; Si2 on C5 equatorial; Br9 on C8 equatorial; C11 on C10 equatorial; C15 on C16 axial, 2.34
- 4: C1-Si2-C5-C6 53°, 6.31

## C[Si](C)(C)[C@@H]1CC[C@@H](Br)[C@H]2CCCCC[C@@H]21

- 1: C1-Si2-C5-C6 89°; Si2 on C5 axial; Br9 on C8 axial; C11 on C10 equatorial; C15 on C16 equatorial, 0.00
- 2: C1-Si2-C5-C6 -41°; Si2 on C5 axial; Br9 on C8 axial; C11 on C10 equatorial; C15 on C16 equatorial, 0.62
- 3: C1-Si2-C5-C6 -74°, 4.82
- 4: C1-Si2-C5-C6 53°, 5.09

## C[Si](C)(C)[C@@H]1CC[C@@H](Br)SCC[C@@H]1/C=N/O

- 1: C1-Si2-C5-C6 -67°; C12-C13-C14-N15 104°; C14-N15-O16-H38 -179°, 0.00
- 2: C1-Si2-C5-C6 -52°; C12-C13-C14-N15 1°; C14-N15-O16-H38 -180°, 0.45
- 3: C1-Si2-C5-C6 -57°; C12-C13-C14-N15 116°; C14-N15-O16-H38 179°, 1.87

## C[Si](C)(C)[C@@H]1CC[C@@H](Br)SCC[C@H]1/C=N/O

- 1: C1-Si2-C5-C6 60°; C12-C13-C14-N15 -98°; C14-N15-O16-H38 179°, 0.00
- 2: C1-Si2-C5-C6 -33°; C12-C13-C14-N15 -115°; C14-N15-O16-H38 -180°, 0.61
- 3: C1-Si2-C5-C6 67°; C12-C13-C14-N15 -120°; C14-N15-O16-H38 -180°, 1.05
- 4: C1-Si2-C5-C6 -65°; C12-C13-C14-N15 112°; C14-N15-O16-H38 179°, 1.09

## C[Si](C)(C)[C@@H]1CC[C@H](Br)SCC[C@@H]1/C=N/O

- 1: C1-Si2-C5-C6 -165°; C12-C13-C14-N15 4°; C14-N15-O16-H38 179°, 0.00
- 2: C1-Si2-C5-C6 -53°; C12-C13-C14-N15 3°; C14-N15-O16-H38 179°, 0.97
- 3: C1-Si2-C5-C6 68°; C12-C13-C14-N15 115°; C14-N15-O16-H38 180°, 1.74
- 4: C1-Si2-C5-C6 48°; C12-C13-C14-N15 4°; C14-N15-O16-H38 179°, 3.10

## C[Si](C)(C)[C@@H]1CC[C@@H](/C=C\[C@@H]2N[C@@H]2C(F)F)C1

- 1: C1-Si2-C5-C6 -174°; C7-C8-C9-C10 -130°; C9-C10-C11-N12 154°; N12-C13-C14-F15 -157°, 0.00
- 2: C1-Si2-C5-C6 -56°; C7-C8-C9-C10 -143°; C9-C10-C11-N12 -27°; N12-C13-C14-F15 -158°, 0.15
- 3: C1-Si2-C5-C6 63°; C7-C8-C9-C10 -135°; C9-C10-C11-N12 -41°; N12-C13-C14-F15 -163°, 1.93
- 4: C1-Si2-C5-C6 -54°; C7-C8-C9-C10 -132°; C9-C10-C11-N12 151°; N12-C13-C14-F15 -166°, 2.10
- 5: C1-Si2-C5-C6 -177°; C7-C8-C9-C10 5°; C9-C10-C11-N12 164°; N12-C13-C14-F15 -155°, 2.68